**Proton affinities, computed (isolated molecules, 298.15 K, machine-learned potential, ±0.6 kcal/mol)**

CC(=O)N=Cc1ccc(Cl)cc1

ion formed: atom, proton affinity (kcal/mol)
CC(=O)[NH+]=Cc1ccc(Cl)cc1: N, 219.8
CC(=[OH+])N=Cc1ccc(Cl)cc1: O, 209.0

Brc1cnccc1C#Cn1cnc2c1CCS2

Brc1cnccc1C#Cn1c[nH+]c2c1CCS2: N, 223.4
Brc1c[nH+]ccc1C#Cn1cnc2c1CCS2: N, 221.4
Brc1cnccc1C#Cn1cnc2c1CC[SH+]2: S, 199.8

CN(C)C1CCC(OC(F)(F)F)C1N(C)C

CN(C)C1C(OC(F)(F)F)CCC1[NH+](C)C: N, 235.3
CN(C)C1CCC(OC(F)(F)F)C1[NH+](C)C: N, 234.2